**Reaction enthalpies from bond strengths (calculated, gas phase, 298.15 K, bond dissociation enthalpies in kJ/mol, machine-learned potential, ±2 kJ/mol)**

Cc1ccc(CC(=O)CC#N)cc1 + [H][H] → CC(=O)Cc1ccc(C)cc1 + C#N
Broken: C-C in Cc1ccc(CC(=O)CC#N)cc1 476.0, H-H in [H][H] 435.4
Formed: C-H in CC(=O)Cc1ccc(C)cc1 402.8, C-H in C#N 528.3
ΔH = 911.4 - 931.1 = -19.7 kJ/mol

Cc1ccc(CC(=O)N(C)C)cc1 + C → CC(=O)Cc1ccc(C)cc1 + CNC
Broken: C-N in Cc1ccc(CC(=O)N(C)C)cc1 380.6, C-H in C 438.0
Formed: C-C in CC(=O)Cc1ccc(C)cc1 355.1, N-H in CNC 392.6
ΔH = 818.6 - 747.7 = 70.9 kJ/mol

N#CC(=O)Cc1ccc([N+](=O)[O-])cc1 + [H][H] → O=CCc1ccc([N+](=O)[O-])cc1 + C#N
Broken: C-C in N#CC(=O)Cc1ccc([N+](=O)[O-])cc1 438.4, H-H in [H][H] 435.4
Formed: C-H in O=CCc1ccc([N+](=O)[O-])cc1 373.1, C-H in C#N 528.3
ΔH = 873.8 - 901.4 = -27.6 kJ/mol

N#CCC(=O)C(F)(F)F + [H][H] → O=CC(F)(F)F + CC#N
Broken: C-C in N#CCC(=O)C(F)(F)F 316.5, H-H in [H][H] 435.4
Formed: C-H in O=CC(F)(F)F 386.7, C-H in CC#N 403.1
ΔH = 751.9 - 789.8 = -37.9 kJ/mol